## Computed conformers (isolated molecules, atoms numbered as in the SMILES, hydrogens last, from a machine-learned potential, ±0.004 eV)

### COC(=O)/N=C/C=C\F

conformer,shape,relative energy (eV)
1,C1-O2-C3-O4 0°; O2-C3-N5-C6 -179°; N5-C6-C7-C8 -180°,0.000
2,C1-O2-C3-O4 -1°; O2-C3-N5-C6 -152°; N5-C6-C7-C8 0°,0.169
3,C1-O2-C3-O4 -179°; O2-C3-N5-C6 -179°; N5-C6-C7-C8 180°,0.182

### COC(=O)/N=C\C=C/F

conformer,shape,relative energy (eV)
1,C1-O2-C3-O4 -1°; O2-C3-N5-C6 110°; N5-C6-C7-C8 -177°,0.000
2,C1-O2-C3-O4 4°; O2-C3-N5-C6 123°; N5-C6-C7-C8 -36°,0.160
3,C1-O2-C3-O4 -179°; O2-C3-N5-C6 124°; N5-C6-C7-C8 -177°,0.164